Distorted molecules, calculated positions (Å) and forces (meV/Å, ±9). Atoms in the order of the SMILES, hydrogens last

O=C(O)C[C@@H]1COC(=O)[C@@H]1OC(F)(F)F:

Energy above the relaxed shape: 2545 meV

atom x y z Fx Fy Fz
O1 -1.896 2.505 -0.824 -6914 1699 3223
C2 -0.882 2.269 -1.233 9257 -2750 -5020
O3 -0.238 3.000 -2.266 5770 -8990 3837
C4 0.081 1.043 -0.968 -1154 2754 7317
C5 -0.583 0.147 0.208 -1492 4338 -1088
C6 -0.625 1.031 1.561 -1013 -6202 -517
O7 0.613 0.674 2.128 1062 3246 2250
C8 1.198 -0.353 1.624 48 -2544 -1361
O9 2.264 -0.818 1.882 504 481 548
C10 0.228 -0.970 0.637 430 -866 -88
O11 0.903 -1.551 -0.432 560 -2289 -2106
C12 0.747 -2.951 -0.619 -187 2758 2137
F13 1.155 -3.524 0.485 526 -1014 763
F14 -0.525 -3.269 -0.751 -688 -82 -578
F15 1.432 -3.377 -1.620 379 223 -839
H16 -0.735 3.635 -2.454 -6694 8739 -2697
H17 1.041 1.403 -0.442 -1157 -145 -1462
H18 0.275 0.432 -1.715 911 -2185 -3951
H19 -1.578 -0.092 -0.148 -232 -264 257
H20 -1.359 0.574 2.266 45 474 -673
H21 -0.829 2.018 1.499 141 3139 -428
H22 -0.406 -1.678 1.140 -105 -520 474

OCC1=CCC[C@@H]1c1ccc(C(F)(F)F)cc1:

Energy above the relaxed shape: 2601 meV

atom x y z Fx Fy Fz
O1 1.403 -2.136 2.647 -209 -384 -2379
C2 1.340 -2.175 1.152 -2608 -476 1790
C3 -0.084 -2.004 0.629 1401 -832 832
C4 -0.790 -2.867 -0.088 46 -856 -1615
C5 -2.178 -2.367 -0.484 2497 2213 -84
C6 -2.329 -1.160 0.525 5520 3696 -9976
C7 -0.831 -0.780 0.918 -2620 1061 2877
C8 -0.314 0.466 0.285 1070 60 1660
C9 0.363 1.439 1.041 232 979 -562
C10 0.958 2.568 0.468 -1439 -3037 -2542
C11 0.961 2.636 -0.978 1208 2679 2374
C12 1.640 3.818 -1.690 1291 -1035 7858
F13 1.023 4.213 -2.644 -3349 2193 -6077
F14 1.675 4.942 -0.773 355 -1639 -1098
F15 2.875 3.537 -1.999 1408 -10 -371
C16 0.340 1.727 -1.723 -1708 -2972 1283
C17 -0.299 0.614 -1.030 55 93 -5005
H18 0.890 -2.920 2.842 -78 -133 622
H19 1.825 -3.008 0.725 387 -1383 -90
H20 1.841 -1.365 0.818 1892 2783 -664
H21 -0.338 -3.759 -0.559 -398 346 577
H22 -2.163 -2.030 -1.573 -260 -512 1356
H23 -2.876 -3.106 -0.318 -1755 -1483 58
H24 -2.762 -0.257 -0.067 376 -1474 1314
H25 -2.835 -1.372 1.262 -5139 -2152 7468
H26 -0.884 -0.543 2.048 400 -542 -1475
H27 0.422 1.260 2.081 58 171 1043
H28 1.414 3.274 1.047 1141 1725 1249
H29 0.322 1.791 -2.773 -76 -59 -1062
H30 -0.721 -0.204 -1.677 301 978 642

C#CC1=CCC[C@@H]1B(O)O:

Energy above the relaxed shape: 548 meV

atom x y z Fx Fy Fz
C1 0.346 -2.402 2.347 1430 -5424 8190
C2 0.216 -1.789 1.392 -1097 4430 -6877
C3 -0.005 -0.997 0.221 767 -900 -510
C4 0.487 -1.271 -1.007 -1235 1314 -275
C5 0.073 -0.173 -2.018 626 -1547 -14
C6 -1.007 0.529 -1.235 -1046 2056 -1135
C7 -0.727 0.297 0.239 -754 296 1231
B8 0.153 1.449 0.904 -1341 353 -466
O9 1.463 1.343 1.133 1562 -803 170
O10 -0.475 2.642 1.155 -783 -1279 -515
H11 0.540 -3.031 3.245 -396 1071 -1435
H12 1.024 -2.128 -1.271 829 -1054 -228
H13 0.948 0.446 -2.218 -10 216 15
H14 -0.268 -0.554 -3.013 230 131 900
H15 -1.997 0.116 -1.513 537 193 216
H16 -1.014 1.626 -1.507 -250 -1073 381
H17 -1.675 0.195 0.811 501 205 -282
H18 1.849 0.463 0.948 -517 839 118
H19 0.102 3.313 1.453 946 978 516

O=CN(CC(=O)O)Cc1ccccc1:

Energy above the relaxed shape: 562 meV

atom x y z Fx Fy Fz
O1 0.104 -3.745 -0.611 74 -205 -211
C2 -0.275 -2.679 -1.062 -993 -1745 -215
N3 0.163 -1.506 -0.664 631 2220 320
C4 1.246 -1.477 0.271 179 1392 1000
C5 2.600 -1.241 -0.363 -831 -653 -759
O6 2.777 -1.140 -1.548 164 280 -161
O7 3.573 -1.222 0.535 413 251 488
C8 -0.290 -0.257 -1.290 3179 1270 2095
C9 -0.794 0.781 -0.289 -516 -1597 490
C10 -1.702 0.411 0.702 -889 -2124 -578
C11 -2.240 1.316 1.601 1958 797 -1991
C12 -1.800 2.633 1.498 -886 -235 1401
C13 -0.867 2.972 0.552 -501 3735 1523
C14 -0.383 2.086 -0.306 2053 -1340 -2846
H15 -1.091 -2.607 -1.793 9 -45 -168
H16 1.101 -0.634 1.000 -19 -795 -508
H17 1.283 -2.411 0.817 -69 -115 73
H18 4.383 -1.031 0.046 84 -85 33
H19 0.593 0.207 -1.806 -837 -493 100
H20 -1.018 -0.503 -1.959 -1940 -609 -1953
H21 -2.076 -0.659 0.685 541 1339 221
H22 -2.946 1.005 2.272 -1603 -565 1698
H23 -2.174 3.358 2.220 123 -8 -356
H24 -0.557 4.034 0.501 -84 -827 16
H25 0.358 2.358 -1.065 -242 156 287

CCCCN[N+](=O)[O-]:

Energy above the relaxed shape: 7685 meV

atom x y z Fx Fy Fz
C1 0.418 -1.505 -2.150 -7842 -1266 1137
C2 -0.082 -0.208 -1.584 20907 -1956 9305
C3 -0.086 -0.177 -0.060 -5531 -3158 -1815
C4 -0.553 1.059 0.556 2592 4814 -7688
N5 -0.644 1.124 1.835 1698 2287 6529
N6 0.524 1.178 2.628 -4981 -7176 5670
O7 1.624 1.242 2.353 5604 3428 -4936
O8 0.334 0.532 3.746 -2121 2010 -341
H9 1.179 -1.987 -1.762 3888 -1818 2095
H10 0.410 -1.577 -3.197 -29 206 -1322
H11 -0.642 -2.219 -1.749 2983 1084 -1445
H12 1.122 0.453 -1.848 -3967 -561 324
H13 -0.771 -0.077 -2.042 -14934 4614 -9360
H14 0.735 -0.642 0.351 2150 -497 901
H15 -1.003 -0.992 0.230 2078 1628 -552
H16 0.378 2.048 0.137 -2641 -2601 1212
H17 -1.504 1.478 0.165 594 -576 -456
H18 -1.358 0.704 2.370 -447 -462 740

C#CC[C@@](N)(C#N)OC(F)(F)F:

Energy above the relaxed shape: 946 meV

atom x y z Fx Fy Fz
C1 1.749 0.084 -2.654 -25 21 29
C2 1.041 0.630 -1.846 44 -19 -51
C3 0.209 1.283 -0.843 -75 -87 -17
C4 0.007 0.387 0.387 -276 -404 318
N5 1.256 0.008 0.930 83 23 -22
C6 -0.756 1.146 1.401 -49 -20 57
N7 -1.341 1.776 2.172 30 -3 -34
O8 -0.804 -0.713 -0.129 -573 -1516 -719
C9 -1.506 -1.647 0.646 2520 11792 6127
F10 -1.709 -2.658 0.110 -1538 -7461 -3971
F11 -0.799 -1.763 1.848 -456 -993 -965
F12 -2.647 -0.990 1.082 346 -1363 -783
H13 2.361 -0.389 -3.381 0 1 0
H14 -0.768 1.526 -1.256 8 -4 2
H15 0.683 2.202 -0.505 15 22 21
H16 1.167 -0.585 1.740 -39 1 -12
H17 1.828 -0.436 0.224 -16 9 20